Heats of reaction (computed, gas phase, 298.15 K, ±3 kJ/mol)

{"reaction": "CSN1CCN(NC(C)=O)CC1 + ClCl -> CSN1CCN(NC(C)=O)C(Cl)C1 + Cl", "reaction_enthalpy_kj_per_mol": -143, "gibbs_energy_of_reaction_kj_per_mol": -139}
{"reaction": "CSN1CCN(NC(C)=O)CC1 + ClCl -> CSN1CCN(NC(C)=O)CC1Cl + Cl", "reaction_enthalpy_kj_per_mol": -144, "gibbs_energy_of_reaction_kj_per_mol": -139}
{"reaction": "CSN1CCN(OC(C)=O)CC1 + ClCl -> CSN1CCN(OC(C)=O)CC1Cl + Cl", "reaction_enthalpy_kj_per_mol": -124, "gibbs_energy_of_reaction_kj_per_mol": -120}
{"reaction": "CSN1CCN(OC(C)=O)CC1 + C -> CC + CSN1CCN(OC=O)CC1", "reaction_enthalpy_kj_per_mol": 35, "gibbs_energy_of_reaction_kj_per_mol": 34}
{"reaction": "CSN1CCN(S(C)(=O)=O)CC1 + ClCl -> CS(=O)(=O)N1CCN(SCCl)CC1 + Cl", "reaction_enthalpy_kj_per_mol": -108, "gibbs_energy_of_reaction_kj_per_mol": -104}
{"reaction": "CSN1CCN(S(C)(=O)=O)CC1 + ClCl -> CSN1CCN(S(C)(=O)=O)CC1Cl + Cl", "reaction_enthalpy_kj_per_mol": -123, "gibbs_energy_of_reaction_kj_per_mol": -121}
{"reaction": "CSN1CCN(S)CC1 + ClCl -> CSN1CCN(S)C(Cl)C1 + Cl", "reaction_enthalpy_kj_per_mol": -136, "gibbs_energy_of_reaction_kj_per_mol": -135}
{"reaction": "CSN1CCN(S)CC1 + ClCl -> CSN1CCN(S)CC1Cl + Cl", "reaction_enthalpy_kj_per_mol": -123, "gibbs_energy_of_reaction_kj_per_mol": -123}
{"reaction": "CSN1CCNCC1 + ClCl -> ClCSN1CCNCC1 + Cl", "reaction_enthalpy_kj_per_mol": -115, "gibbs_energy_of_reaction_kj_per_mol": -112}
{"reaction": "CSN1CCNCC1 + ClCl -> CSN1CCNCC1Cl + Cl", "reaction_enthalpy_kj_per_mol": -123, "gibbs_energy_of_reaction_kj_per_mol": -121}
{"reaction": "ClN1CCN(Cl)CC1 + ClCl -> ClC1CN(Cl)CCN1Cl + Cl", "reaction_enthalpy_kj_per_mol": -121, "gibbs_energy_of_reaction_kj_per_mol": -120}
{"reaction": "ClN1CCN(c2ccccc2)CC1 + O[N+](=O)[O-] -> O=[N+]([O-])c1ccc(N2CCN(Cl)CC2)cc1 + O", "reaction_enthalpy_kj_per_mol": -133, "gibbs_energy_of_reaction_kj_per_mol": -126}
{"reaction": "ClN1CCN(c2ccccc2)CC1 + O[N+](=O)[O-] -> O=[N+]([O-])c1ccccc1N1CCN(Cl)CC1 + O", "reaction_enthalpy_kj_per_mol": -108, "gibbs_energy_of_reaction_kj_per_mol": -101}
{"reaction": "FC(F)(F)N1CCN(Cc2ccccc2)CC1 + ClCl -> FC(F)(F)N1CCN(Cc2cccc(Cl)c2)CC1 + Cl", "reaction_enthalpy_kj_per_mol": -123, "gibbs_energy_of_reaction_kj_per_mol": -120}
{"reaction": "FC(F)(F)N1CCN(Cc2ccccc2)CC1 + ClCl -> FC(F)(F)N1CCN(Cc2ccccc2)C(Cl)C1 + Cl", "reaction_enthalpy_kj_per_mol": -144, "gibbs_energy_of_reaction_kj_per_mol": -141}
{"reaction": "FC(F)(F)N1CCN(Cl)CC1 + ClCl -> FC(F)(F)N1CCN(Cl)CC1Cl + Cl", "reaction_enthalpy_kj_per_mol": -97, "gibbs_energy_of_reaction_kj_per_mol": -95}
{"reaction": "FC(F)(F)N1CCN(Cl)CC1 + ClCl -> FC(F)(F)N1CCN(Cl)C(Cl)C1 + Cl", "reaction_enthalpy_kj_per_mol": -126, "gibbs_energy_of_reaction_kj_per_mol": -124}
{"reaction": "FC(F)(F)N1CCN(S)CC1 + ClCl -> FC(F)(F)N1CCN(S)C(Cl)C1 + Cl", "reaction_enthalpy_kj_per_mol": -137, "gibbs_energy_of_reaction_kj_per_mol": -134}
{"reaction": "FC(F)(F)N1CCN(S)CC1 + ClCl -> FC(F)(F)N1CCN(S)CC1Cl + Cl", "reaction_enthalpy_kj_per_mol": -111, "gibbs_energy_of_reaction_kj_per_mol": -108}
{"reaction": "FC(F)(F)N1CCN(c2ccccc2)CC1 + ClCl -> FC(F)(F)N1CCN(c2ccccc2Cl)CC1 + Cl", "reaction_enthalpy_kj_per_mol": -119, "gibbs_energy_of_reaction_kj_per_mol": -116}
{"reaction": "FC(F)(F)N1CCN(c2ccccc2)CC1 + ClCl -> FC(F)(F)N1CCN(c2cccc(Cl)c2)CC1 + Cl", "reaction_enthalpy_kj_per_mol": -124, "gibbs_energy_of_reaction_kj_per_mol": -121}
{"reaction": "FN1CCN(C2CC2)CC1 + [H][H] -> CC(C)N1CCN(F)CC1", "reaction_enthalpy_kj_per_mol": -147, "gibbs_energy_of_reaction_kj_per_mol": -114}
{"reaction": "FN1CCN(C2CC2)CC1 + [H][H] -> CCCN1CCN(F)CC1", "reaction_enthalpy_kj_per_mol": -140, "gibbs_energy_of_reaction_kj_per_mol": -108}